Enthalpies of isomers, calculated (gas phase, 298.15 K):

**C9H10O2S (±0.9 kJ/mol)**

isomer,ΔH relative to the lowest isomer listed (kJ/mol)
O=C[C@H](Cc1cccs1)[C@H]1CO1,0.0
O=C[C@H](Cc1cccs1)[C@@H]1CO1,3.5

**C16H18N6O2 (±4 kJ/mol)**

isomer,ΔH relative to the lowest isomer listed (kJ/mol)
CNCN(c1ccccc1)c1c(C#N)cc(NN)c(NO)c1C=O,0.0
C#C[C@H](O)C[C@]1(/N=N/c2ccccc2)CNN(C(=O)NN)[C@@H]1C#C,267.4

**C13H18N6 (±3 kJ/mol)**

isomer,ΔH relative to the lowest isomer listed (kJ/mol)
NC[C@H](Cc1c[nH]nn1)[C@@H]1CCCc2cncnc21,0.0
c1cc2c(ccn2C[C@H]2CN[C@@H]3NCNC[C@H]23)nn1,87.8
CC(C)(C)n1ncc(/C=N/c2ccccc2NN)n1,94.2
C[C@H](c1ccnc2nnncc12)[C@@H]1CCCNCN1,149.3

**C14H15FO (±1.1 kJ/mol)**

isomer,ΔH relative to the lowest isomer listed (kJ/mol)
C=C[C@H](O/C=C\c1ccc(F)cc1)C(=C)C,0.0
C=C[C@H](O/C=C/c1ccc(F)cc1)C(=C)C,4.7

**C10H16O2 (±0.9 kJ/mol)**

isomer,ΔH relative to the lowest isomer listed (kJ/mol)
CC(C)(C)[C@H]1CC[C@@H](C=O)C1=O,0.0
CC(C)(C)[C@H]1CC[C@H](C=O)C1=O,1.8

**C10H19N (±0.9 kJ/mol)**

isomer,ΔH relative to the lowest isomer listed (kJ/mol)
CC(C)/C=C(\C1CC1)N(C)C,0.0
CC(C)/C=C(/C1CC1)N(C)C,11.1

**C5H9FN4 (±1.9 kJ/mol)**

isomer,ΔH relative to the lowest isomer listed (kJ/mol)
NCCNc1c[nH]c(F)n1,0.0
CC(C)(C)n1nnc(F)n1,67.8
CC(C)(C)n1nnnc1F,94.3

**C10H16N4O7S2 (±4 kJ/mol)**

isomer,ΔH relative to the lowest isomer listed (kJ/mol)
COC(=O)[C@H]1O[C@@]2(/C=N/OC(N)=O)NCSC[C@H]2[C@@H]1S(N)(=O)=O,0.0
NN[C@]1(CO)[C@H](S(N)(=O)=O)N[C@]1(C=O)[C@H](S)/C(C=O)=C\C(=O)O,143.7